Geometry and vibrations, calculated (isolated molecules, Å, at the energy minimum)

**OC[C@@H]1CS[C@@H]2CCC[C@@H]2[C@@H]1/C=N/O, C10H17NO2S**

Harmonic vibrations (cm^-1): 54, 65, 106, 149, 166, 180, 186, 199, 218, 273, 293, 332, 336, 371, 399, 435, 458, 496, 509, 530, 579, 651, 729, 764, 775, 813, 852, 879, 902, 910, 914, 963, 979, 980, 1001, 1027, 1041, 1056, 1077, 1092, 1100, 1136, 1148, 1167, 1197, 1219, 1226, 1240, 1265, 1276, 1283, 1286, 1291, 1319, 1319, 1334, 1346, 1352, 1365, 1373, 1393, 1409, 1429, 1457, 1477, 1495, 1505, 1511, 1525, 1690, 3004, 3033, 3039, 3045, 3049, 3056, 3059, 3066, 3069, 3088, 3093, 3094, 3105, 3120, 3138, 3777, 3839
Zero-point energy: 703 kJ/mol
Entropy at 298.15 K (vibrations below 60 cm^-1 counted as 60): 481.6 J/(mol K)
Rotational constants (GHz): 0.755, 0.565, 0.390

31
OC[C@@H]1CS[C@@H]2CCC[C@@H]2[C@@H]1/C=N/O C10H17NO2S
O -2.680 0.024 -2.284
C -2.169 -1.092 -1.581
C -0.655 -1.031 -1.366
C -0.223 -2.205 -0.498
S 1.570 -2.370 -0.387
C 1.991 -0.702 0.156
C 1.792 -0.391 1.644
C 1.724 1.151 1.719
C 1.698 1.653 0.254
C 1.295 0.442 -0.594
C -0.233 0.321 -0.764
C -1.037 0.619 0.466
N -1.942 1.514 0.386
O -2.637 1.631 1.599
H -2.706 0.766 -1.671
H -2.674 -1.203 -0.616
H -2.410 -1.970 -2.179
H -0.162 -1.120 -2.337
H -0.567 -3.145 -0.931
H -0.657 -2.134 0.502
H 3.057 -0.624 -0.072
H 0.872 -0.850 2.006
H 2.601 -0.808 2.240
H 0.834 1.476 2.257
H 2.580 1.562 2.251
H 2.695 1.978 -0.042
H 1.024 2.498 0.115
H 1.704 0.507 -1.604
H -0.513 1.093 -1.483
H -0.911 0.072 1.395
H -3.262 2.337 1.418

**OC[C@@H]1CS[C@@H]2CCC[C@@H]2[C@@H]1/C=N\O, C10H17NO2S**

Harmonic vibrations (cm^-1): 51, 62, 108, 134, 158, 164, 194, 205, 239, 256, 290, 322, 365, 388, 403, 449, 498, 529, 538, 599, 624, 660, 671, 751, 766, 853, 861, 878, 887, 896, 911, 930, 938, 974, 990, 1014, 1044, 1068, 1075, 1093, 1114, 1134, 1166, 1170, 1189, 1208, 1248, 1251, 1262, 1277, 1292, 1307, 1312, 1327, 1330, 1345, 1349, 1352, 1364, 1369, 1381, 1413, 1424, 1438, 1486, 1490, 1496, 1507, 1512, 1700, 3008, 3013, 3033, 3039, 3040, 3042, 3046, 3063, 3082, 3090, 3094, 3100, 3107, 3116, 3185, 3793, 3843
Zero-point energy: 704 kJ/mol
Entropy at 298.15 K (vibrations below 60 cm^-1 counted as 60): 480.5 J/(mol K)
Rotational constants (GHz): 0.942, 0.469, 0.389

31
OC[C@@H]1CS[C@@H]2CCC[C@@H]2[C@@H]1/C=N\O C10H17NO2S
O -0.583 2.780 -2.199
C -0.124 2.830 -0.864
C -0.481 1.580 -0.064
C -0.036 1.795 1.387
S 0.223 0.267 2.335
C -0.905 -0.837 1.456
C -0.732 -2.270 2.005
C -0.649 -3.162 0.763
C 0.083 -2.279 -0.243
C -0.606 -0.927 -0.063
C 0.087 0.295 -0.692
C 1.585 0.261 -0.615
N 2.412 0.625 -1.518
O 1.757 1.090 -2.686
H 0.067 2.266 -2.687
H -0.594 3.698 -0.399
H 0.960 2.983 -0.833
H -1.569 1.475 -0.091
H -0.756 2.429 1.903
H 0.928 2.307 1.406
H -1.921 -0.481 1.621
H -1.535 -2.545 2.684
H 0.206 -2.338 2.561
H -1.650 -3.388 0.391
H -0.145 -4.107 0.959
H 0.029 -2.641 -1.269
H 1.139 -2.211 0.032
H -1.582 -0.994 -0.555
H -0.180 0.304 -1.748
H 2.072 -0.083 0.289
H 2.501 1.278 -3.263

**OC[C@@H]1CS[C@H]2CCC[C@@H]2[C@@H]1/C=N\O, C10H17NO2S**

Harmonic vibrations (cm^-1): 48, 67, 90, 123, 152, 181, 191, 197, 216, 242, 297, 330, 361, 375, 407, 449, 466, 509, 563, 607, 615, 634, 728, 756, 764, 809, 852, 870, 898, 911, 917, 928, 958, 974, 998, 1025, 1048, 1063, 1090, 1096, 1124, 1134, 1162, 1170, 1184, 1204, 1235, 1261, 1264, 1268, 1277, 1300, 1313, 1318, 1329, 1340, 1349, 1354, 1361, 1377, 1393, 1412, 1428, 1452, 1475, 1495, 1503, 1510, 1522, 1704, 3004, 3010, 3023, 3033, 3045, 3046, 3051, 3070, 3084, 3087, 3095, 3096, 3110, 3123, 3169, 3774, 3840
Zero-point energy: 704 kJ/mol
Entropy at 298.15 K (vibrations below 60 cm^-1 counted as 60): 483.7 J/(mol K)
Rotational constants (GHz): 0.890, 0.486, 0.358

31
OC[C@@H]1CS[C@H]2CCC[C@@H]2[C@@H]1/C=N\O C10H17NO2S
O -0.808 -2.770 2.213
C -1.320 -1.454 2.271
C -0.378 -0.424 1.651
C -0.951 0.977 1.852
S 0.178 2.308 1.368
C 0.461 1.741 -0.316
C 1.577 2.477 -1.048
C 1.934 1.530 -2.217
C 1.355 0.145 -1.839
C 0.932 0.291 -0.375
C -0.061 -0.736 0.170
C -1.304 -0.791 -0.667
N -1.944 -1.820 -1.070
O -1.347 -3.022 -0.626
H -0.939 -3.087 1.313
H -2.305 -1.398 1.794
H -1.452 -1.219 3.327
H 0.572 -0.483 2.189
H -1.158 1.143 2.910
H -1.895 1.095 1.316
H -0.470 1.856 -0.880
H 2.426 2.589 -0.371
H 1.281 3.471 -1.378
H 1.501 1.886 -3.150
H 3.012 1.486 -2.363
H 0.484 -0.084 -2.456
H 2.069 -0.665 -1.978
H 1.826 0.234 0.255
H 0.409 -1.719 0.137
H -1.769 0.128 -1.005
H -1.914 -3.685 -1.027